Calculated conformers (gas phase, atoms numbered as in the SMILES, hydrogens last, machine-learned potential, ±0.4 kJ/mol)

**c1cnc2c(n1)CCCCCN2**

conformer	shape	relative energy (kJ/mol)
1	differs in other angles	0.0
2	differs in other angles	4.7
3	differs in other angles	8.8
4	differs in other angles	14.2
5	differs in other angles	19.2

**O=[N+]([O-])/C=C/OCBr**

conformer	shape	relative energy (kJ/mol)
1	O1-N2-C4-C5 -179°; C4-C5-O6-C7 -4°; C5-O6-C7-Br8 76°	0.0
2	O1-N2-C4-C5 -179°; C4-C5-O6-C7 -175°; C5-O6-C7-Br8 73°	2.9
3	O1-N2-C4-C5 1°; C4-C5-O6-C7 1°; C5-O6-C7-Br8 179°	11.3
4	O1-N2-C4-C5 0°; C4-C5-O6-C7 180°; C5-O6-C7-Br8 180°	18.2